# Computed electron affinities of radicals (gas phase, 298.15 K, machine-learned potential, ±0.02 eV)

radical: anion, electron affinity (eV)
C=C[CH]C(=O)OCC=O: C=C[CH-]C(=O)OCC=O, 2.187
C=CCC(=O)O[CH]C=O: C=CCC(=O)O[CH-]C=O, 2.021